Geometry, calculated (gas phase, Å, at the energy minimum):

C=C(C)[SiH2]C, C4H10Si:

15
C4H10Si
H -1.2979 -2.8364 0.3732
H -1.0865 -0.8877 -1.9526
H 0.9230 0.5366 1.7282
C -0.5467 -2.0555 0.4889
C 0.9642 1.2435 -1.3870
H -0.4825 -1.8090 1.5490
C 0.2997 0.7872 -0.3181
H 1.7213 2.0154 -1.2951
H -0.3219 1.7497 1.5048
H 1.3450 2.1040 1.0319
H 0.4160 -2.4599 0.1768
C 0.5805 1.3279 1.0590
Si -0.9874 -0.5466 -0.5176
H -2.2991 -0.0340 -0.0589
H 0.7723 0.8647 -2.3826

Rotational constants (GHz): 5.863, 2.550, 2.091

CC(C)(CNN)c1ccc(CN)cc1COc1ccccc1, C18H25N3O:

47
C18H25N3O
H 0.7672 1.4881 -1.9965
C 1.3468 0.3348 0.5723
H 0.6866 4.9416 2.2913
H -3.1742 1.3562 -0.2991
C 2.2644 -1.7594 -0.0956
H 2.9062 -4.5810 -2.6669
C -2.8639 -0.5454 0.5809
C -0.1490 0.0909 0.5292
H 1.0232 3.6850 3.2867
H 1.3652 2.7432 0.0803
H -2.4202 3.4777 0.1590
C 2.7298 -3.7933 -1.9493
H -0.8605 1.6709 -2.6489
C -0.1076 2.1358 -2.0124
C -0.6817 2.3741 -0.6087
N 0.9941 3.9741 2.3195
H -2.5007 -3.7478 -0.2214
H -2.6135 2.8976 -1.4930
C -2.3754 -2.8171 1.5866
H 0.4001 4.1737 -0.1762
H -3.4493 -2.8178 1.7739
C 3.0742 -2.8451 0.2423
C -1.0763 1.0302 0.0232
C 0.3650 3.1466 0.2148
H 0.1240 -1.8050 1.4573
H 1.4671 -2.6559 -3.2552
H 3.5134 -2.8733 1.2293
C -1.8951 3.2993 -0.7803
C -0.6053 -1.1123 1.0570
H 0.1864 3.0840 -2.4666
C -1.9532 -1.4603 1.0836
C 1.9247 -2.7125 -2.2774
H -1.0758 -3.9616 0.5075
C 1.6814 -1.6921 -1.3584
H -3.9227 -0.7733 0.5853
H 1.0236 -0.8794 -1.6265
N -2.0738 -3.9272 0.6791
H -0.8800 3.4159 1.7957
C -2.4260 0.6732 0.0708
O 2.0996 -0.8270 0.8840
C 3.3029 -3.8532 -0.6802
H -1.8845 -3.0269 2.5374
N 0.0761 3.1168 1.6383
H -1.5542 4.2585 -1.1692
H 3.9318 -4.6893 -0.4078
H 1.7141 0.7493 -0.3666
H 1.5748 1.0387 1.3708

Rotational constants (GHz): 0.363, 0.200, 0.162

O=[N+]([O-])c1cc[nH]c1OCOCCCc1ccncn1, C12H14N4O4:

34
C12H14N4O4
N 1.7692 -2.8751 -0.3784
H 0.6284 -1.1827 2.2499
H 0.6196 2.4516 -3.3542
O -3.0329 0.3483 -0.6158
H -1.6237 0.9943 -2.8337
N -2.5333 1.3652 -0.1423
C 0.0569 2.3455 -2.4458
O -0.1856 3.3339 0.8885
C -0.4745 2.5842 2.0950
H -1.5150 2.7292 2.3567
C -1.4060 1.9091 -0.8138
C -0.4527 2.7673 -0.2922
H 1.6086 1.0496 2.7624
O -0.2739 1.2367 1.9393
H -1.5775 -2.6493 -0.4495
O -2.9552 1.9434 0.8554
N 0.7973 -4.9671 -1.0002
C 1.1331 -0.6163 1.4651
H -1.2578 -5.0526 -1.1039
C -1.0689 1.6304 -2.1695
C 0.5487 -2.3323 -0.2757
C -0.5924 -3.0866 -0.5283
C 1.0961 0.8514 1.8169
H 0.9675 -0.2956 -0.6554
H 1.5774 1.4422 1.0315
H 1.2280 3.6090 -1.1807
H -0.5730 -0.5814 0.1435
H 2.1708 -0.9493 1.4339
N 0.4273 3.0153 -1.2962
C -0.4119 -4.4117 -0.8913
H 2.8095 -4.5911 -0.8174
C 0.4703 -0.8890 0.1174
H 0.2045 3.0307 2.8226
C 1.8216 -4.1572 -0.7338

Rotational constants (GHz): 0.572, 0.207, 0.196

C=C/C=C(/CC(=O)O)C(=O)CF, C8H9FO3:

21
C8H9FO3
H 0.7246 -1.7644 -1.0692
C -2.4139 -0.6351 0.7702
H -0.2137 2.3169 1.8685
C 2.1723 -0.1991 -0.7637
H 2.3263 0.8327 -0.4777
C 0.4833 1.8925 1.1486
H -3.9671 -1.2606 1.5911
C 3.2222 -0.9374 -1.1433
H 1.1481 2.6738 0.7790
H -2.2510 -0.1871 -1.2743
O -3.5288 -1.3861 0.7397
H 4.2205 -0.5280 -1.1656
C -1.6517 -0.7134 -0.5271
C -0.3481 1.3582 -0.0018
O -1.1059 2.1262 -0.5558
H 3.0979 -1.9714 -1.4367
F 1.2340 0.9248 1.7753
C 0.8237 -0.7354 -0.7370
C -0.2995 -0.0791 -0.4040
O -2.0932 0.0250 1.7241
H -1.5801 -1.7532 -0.8405

Rotational constants (GHz): 1.328, 0.625, 0.531

C1C[C@@H]2COCN[C@H]2N1, C6H12N2O:

21
C6H12N2O
H 2.3511 1.2819 0.1458
H 0.3058 0.4591 -2.6533
H 1.0323 -0.5365 0.8640
H 0.7866 1.6116 1.9485
N -0.8939 -0.4865 1.6154
C 0.6501 0.4320 -1.6222
C 0.1291 0.0941 0.7656
C -1.3113 -1.6923 0.8583
H -0.0391 -2.1823 -0.8609
H -2.3868 -1.8237 0.9502
H 1.6809 2.9395 0.1995
H -0.8339 -2.5691 1.2922
H 1.5504 -0.1945 -1.5680
H -1.6638 0.1743 1.6275
H -1.6687 -1.7085 -1.3308
N 0.4211 1.4844 1.0113
C 1.4379 1.8926 0.0421
C -0.8637 -1.5069 -0.6274
O 0.9738 1.7779 -1.2778
H -1.2598 0.6107 -0.7285
C -0.3980 -0.0580 -0.6515

Rotational constants (GHz): 3.232, 1.444, 1.069

CP(C)C(=C=O)CCCl, C6H10ClOP:

19
C6H10ClOP
H -2.0644 0.6045 1.2191
H -0.9056 -1.4945 1.9712
H 2.1599 2.6049 -0.0005
H 1.2602 2.0594 -1.4300
H 2.1267 -0.3952 -1.3292
C -1.9000 -0.2265 0.5289
H -2.6765 -1.6172 1.9932
P 0.8705 0.6271 0.5353
C 1.2096 2.2002 -0.3494
H 2.0318 -1.4552 0.0917
C -0.5419 -0.2260 -1.5541
H 3.1368 -0.0755 0.0902
Cl -1.7193 -2.9393 0.3129
C -0.6541 0.0447 -0.2750
C 2.1585 -0.4257 -0.2388
H -2.7722 -0.2860 -0.1214
H 0.4259 2.9199 -0.1198
C -1.8035 -1.4940 1.3586
O -0.3424 -0.4258 -2.6830

Rotational constants (GHz): 1.703, 0.704, 0.642